Calculated positions (Å), a relaxed molecule. Atoms in the order of the SMILES, hydrogens last

atom x y z
C1 0.561 2.675 2.798
C2 0.618 1.784 1.646
C3 0.675 1.055 0.687
C4 0.722 0.174 -0.438
N5 1.530 0.493 -1.460
C6 1.578 -0.336 -2.502
C7 0.849 -1.516 -2.591
C8 0.016 -1.858 -1.535
C9 -0.048 -0.993 -0.460
O10 -0.816 -1.315 0.655
C11 -2.135 -1.045 0.565
F12 -2.740 -1.791 -0.365
F13 -2.378 0.226 0.260
F14 -2.681 -1.317 1.734
H15 -0.404 2.598 3.295
H16 0.709 3.707 2.489
H17 1.338 2.417 3.516
H18 2.240 -0.040 -3.305
H19 0.940 -2.153 -3.458
H20 -0.569 -2.765 -1.534

SMILES: CC#Cc1ncccc1OC(F)(F)F